**Conformers (computed, isolated molecules, atoms numbered as in the SMILES, hydrogens last, machine-learned potential, ±0.1 kcal/mol)**

**CS(=O)(=O)[C@@H]1O[C@@H]1F**

conformer	shape	relative energy (kcal/mol)
1	C1-S2-C5-O6 33°	0.00
2	C1-S2-C5-O6 -68°	1.60
3	C1-S2-C5-O6 127°	2.18

13
CS(=O)(=O)[C@@H]1O[C@@H]1F conformer 1, 0.00 kcal/mol
C -0.8422 1.4291 -0.0802
S -0.8770 -0.0820 0.8200
O -0.7453 0.2261 2.2107
O -1.9550 -0.9010 0.3576
C 0.6230 -0.9518 0.3840
O 1.7964 -0.1706 0.1021
C 1.2525 -0.9351 -0.9248
F 0.6977 -0.2389 -1.9354
H -1.6690 2.0033 0.3326
H 0.1019 1.9312 0.1088
H -0.9899 1.2313 -1.1350
H 0.7537 -1.7904 1.0605
H 1.8532 -1.7511 -1.3009

13
CS(=O)(=O)[C@@H]1O[C@@H]1F conformer 2, 1.60 kcal/mol
C 1.4634 0.5324 1.1418
S -0.2756 0.4431 0.8662
O -0.8905 -0.2296 1.9700
O -0.7247 1.7237 0.4324
C -0.3468 -0.7320 -0.4747
O 0.1863 -0.3059 -1.7394
C -1.1809 -0.5391 -1.6583
F -1.9723 0.5266 -1.7855
H 1.8374 -0.4495 1.4174
H 1.9388 0.9090 0.2403
H 1.5945 1.2328 1.9635
H -0.0707 -1.7298 -0.1520
H -1.5590 -1.3817 -2.2217

13
CS(=O)(=O)[C@@H]1O[C@@H]1F conformer 3, 2.18 kcal/mol
C 0.5633 -0.4353 -1.5456
S -0.8309 0.3072 -0.7630
O -0.7154 1.7245 -0.8571
O -2.0070 -0.3789 -1.2046
C -0.6215 -0.1760 0.9584
O -0.6522 0.8900 1.9151
C 0.5467 0.2344 1.7316
F 1.5212 0.9444 1.1310
H 0.5453 -1.5061 -1.3603
H 0.4392 -0.2386 -2.6083
H 1.4700 0.0287 -1.1704
H -1.1951 -1.0602 1.2086
H 0.9365 -0.3342 2.5647

**CS(=O)(=O)[C@@H]1O[C@H]1F**

conformer	shape	relative energy (kcal/mol)
1	C1-S2-C5-O6 -60°	0.00
2	C1-S2-C5-O6 165°	2.70

13
CS(=O)(=O)[C@@H]1O[C@H]1F conformer 1, 0.00 kcal/mol
C 1.5528 1.0308 0.4665
S 0.0764 0.8975 -0.4839
O -0.7047 2.0847 -0.3225
O 0.4192 0.4082 -1.7843
C -0.7989 -0.3992 0.3617
O -0.1088 -1.6589 0.4108
C -1.2342 -1.5637 -0.3972
F -2.3068 -2.2391 0.0425
H 2.0660 0.0738 0.4450
H 1.2959 1.3287 1.4792
H 2.1517 1.7998 -0.0158
H -1.3241 -0.1013 1.2605
H -1.0845 -1.6615 -1.4624

13
CS(=O)(=O)[C@@H]1O[C@H]1F conformer 2, 2.70 kcal/mol
C 1.7155 0.0043 -0.6891
S 0.2383 0.9428 -0.4774
O -0.1112 1.5285 -1.7329
O 0.3656 1.7434 0.7014
C -0.9502 -0.3369 -0.1162
O -2.1747 0.1573 0.4346
C -1.3479 -0.5839 1.2635
F -1.8051 -1.8073 1.5830
H 2.4892 0.7313 -0.9267
H 1.9522 -0.5114 0.2371
H 1.5874 -0.6872 -1.5173
H -1.0476 -1.1118 -0.8675
H -0.9115 -0.0691 2.1076

**CS(=O)(=O)[C@@H]1O[C@@H]1O**

conformer	shape	relative energy (kcal/mol)
1	C1-S2-C5-O6 -59°; O6-C7-O8-H14 -56°; hydrogen bond O8-H···O3 1.86 Å	0.00
2	C1-S2-C5-O6 158°; O6-C7-O8-H14 -47°; hydrogen bond O8-H···O4 1.88 Å	2.11
3	C1-S2-C5-O6 32°; O6-C7-O8-H14 93°	6.23

14
CS(=O)(=O)[C@@H]1O[C@@H]1O conformer 1, 0.00 kcal/mol
C -0.1556 -1.6793 1.1363
S 0.7930 -0.3084 0.5742
O 1.4831 -0.7194 -0.6210
O 1.5213 0.2541 1.6683
C -0.4573 0.8684 0.1186
O -1.3711 0.4160 -0.8788
C -0.4678 1.4671 -1.2285
O 0.4543 1.2559 -2.1887
H 0.5613 -2.4624 1.3722
H -0.7075 -1.3858 2.0247
H -0.8178 -1.9906 0.3334
H -0.8744 1.3738 0.9828
H -0.9494 2.4273 -1.3487
H 0.9878 0.4833 -1.9447

14
CS(=O)(=O)[C@@H]1O[C@@H]1O conformer 2, 2.11 kcal/mol
C 1.8271 -0.4224 -0.1606
S 0.4488 -0.4454 0.9373
O 0.9001 -0.1201 2.2525
O -0.2889 -1.6596 0.7071
C -0.5266 0.9045 0.3063
O -1.9049 0.8543 0.6524
C -1.5635 0.6520 -0.7111
O -1.8146 -0.5503 -1.2790
H 2.4846 -1.2235 0.1699
H 1.4758 -0.6071 -1.1725
H 2.3339 0.5353 -0.0773
H -0.0293 1.8624 0.4207
H -1.8453 1.4624 -1.3694
H -1.4970 -1.2426 -0.6764

14
CS(=O)(=O)[C@@H]1O[C@@H]1O conformer 3, 6.23 kcal/mol
C 1.3962 1.0377 -0.0449
S 1.1757 -0.6735 0.2970
O 2.0405 -1.4122 -0.5730
O 1.2157 -0.8955 1.7106
C -0.4815 -1.0838 -0.2329
O -1.0217 -0.3834 -1.3516
C -1.6544 -0.2421 -0.0806
O -1.5443 0.9654 0.5533
H 1.1676 1.2184 -1.0907
H 0.7640 1.6221 0.6120
H 2.4515 1.2135 0.1533
H -0.5692 -2.1662 -0.2474
H -2.6336 -0.7032 -0.0311
H -2.3066 1.5028 0.3260

**CS(=O)(=O)[C@@H]1O[C@@H]1S**

conformer	shape	relative energy (kcal/mol)
1	C1-S2-C5-O6 -67°; O6-C7-S8-H14 -56°	0.00
2	C1-S2-C5-O6 144°; O6-C7-S8-H14 -44°	0.97
3	C1-S2-C5-O6 1°; O6-C7-S8-H14 87°	1.15

14
CS(=O)(=O)[C@@H]1O[C@@H]1S conformer 1, 0.00 kcal/mol
C -1.0157 -0.5745 1.7296
S -0.8087 -0.6210 -0.0195
O -1.6470 0.3972 -0.5815
O -0.8998 -1.9745 -0.4743
C 0.9071 -0.1660 -0.1695
O 1.2462 1.1597 0.2079
C 1.4372 0.7754 -1.1613
S 0.6095 1.6087 -2.4823
H -0.7829 0.4285 2.0770
H -2.0615 -0.8108 1.9119
H -0.3712 -1.3203 2.1861
H 1.5407 -0.9592 0.2168
H 2.4806 0.6317 -1.4185
H -0.6344 1.4252 -2.0225

14
CS(=O)(=O)[C@@H]1O[C@@H]1S conformer 2, 0.97 kcal/mol
C 0.5650 0.2626 -1.6921
S -0.9230 0.0760 -0.7661
O -1.3181 1.3632 -0.2751
O -1.8348 -0.7261 -1.5211
C -0.3709 -0.9229 0.6121
O -0.9653 -0.6458 1.8679
C 0.4256 -0.3848 1.7228
S 1.0579 1.2617 1.9154
H 0.2918 0.8286 -2.5800
H 1.2865 0.8089 -1.0896
H 0.9351 -0.7198 -1.9734
H -0.3049 -1.9698 0.3327
H 1.0668 -1.0912 2.2383
H 0.0884 1.8595 1.2079

14
CS(=O)(=O)[C@@H]1O[C@@H]1S conformer 3, 1.15 kcal/mol
C 0.3077 -1.8137 0.1044
S -0.0620 -0.5352 1.2572
O 1.1615 0.0232 1.7515
O -1.0558 -1.0162 2.1687
C -0.8876 0.7229 0.2702
O -1.0751 0.4477 -1.1069
C -0.2015 1.5282 -0.7366
S 1.5447 1.3777 -1.0160
H -0.6161 -2.1618 -0.3466
H 1.0010 -1.4407 -0.6420
H 0.7640 -2.5956 0.7081
H -1.7408 1.1164 0.8124
H -0.6153 2.5038 -0.9545
H 1.4752 1.8433 -2.2698

**CS(=O)(=O)[C@@H]1O[C@H]1S**

conformer	shape	relative energy (kcal/mol)
1	C1-S2-C5-O6 -62°; O6-C7-S8-H14 -93°	0.00
2	C1-S2-C5-O6 -60°; O6-C7-S8-H14 50°	0.62
3	C1-S2-C5-O6 162°; O6-C7-S8-H14 -90°	2.64

14
CS(=O)(=O)[C@@H]1O[C@H]1S conformer 1, 0.00 kcal/mol
C 1.9809 0.4412 -0.9630
S 0.3988 -0.3129 -1.1394
O 0.5310 -1.7049 -0.8340
O -0.2012 0.1195 -2.3649
C -0.5310 0.4527 0.1734
O -0.0518 0.1983 1.4804
C -1.2808 -0.4185 1.0738
S -2.8008 0.1936 1.7449
H 2.6147 -0.0136 -1.7208
H 2.3565 0.2240 0.0330
H 1.8880 1.5097 -1.1360
H -0.8628 1.4619 -0.0453
H -1.2004 -1.4870 0.9276
H -2.8410 -0.6641 2.7703

14
CS(=O)(=O)[C@@H]1O[C@H]1S conformer 2, 0.62 kcal/mol
C -0.9698 1.1669 1.5552
S -0.5739 -0.4560 0.9950
O -1.7462 -1.0216 0.3997
O 0.1431 -1.1534 2.0193
C 0.5958 -0.1279 -0.3080
O 0.0895 0.6706 -1.3716
C 0.3523 -0.7125 -1.6230
S 1.6361 -1.1577 -2.7577
H -0.0758 1.6293 1.9642
H -1.7227 1.0423 2.3298
H -1.3693 1.7313 0.7175
H 1.5994 0.0867 0.0416
H -0.5372 -1.3173 -1.7491
H 2.5788 -0.3807 -2.2127

14
CS(=O)(=O)[C@@H]1O[C@H]1S conformer 3, 2.64 kcal/mol
C 1.0336 1.4107 1.1070
S 0.7977 0.9536 -0.5803
O 2.0720 0.9385 -1.2288
O -0.2914 1.7137 -1.1123
C 0.2505 -0.7393 -0.4198
O -0.3838 -1.2506 -1.5699
C -1.1838 -1.0195 -0.4077
S -1.7510 -2.4150 0.5269
H 1.3776 2.4424 1.0859
H 1.7936 0.7727 1.5499
H 0.0867 1.3373 1.6343
H 0.9631 -1.3934 0.0730
H -1.8667 -0.1872 -0.5140
H -2.8981 -2.5639 -0.1444

**CS(=O)(=O)[C@@H]1O[C@@H]1c1ccc(F)cc1**

conformer	shape	relative energy (kcal/mol)
1	C1-S2-C5-O6 24°; O6-C7-C8-C9 41°	0.00
2	C1-S2-C5-O6 -71°; O6-C7-C8-C9 9°	0.45
3	C1-S2-C5-O6 127°; O6-C7-C8-C9 -5°	0.60